**Effects of one substituent, calculated (gas phase, 298.15 K, ±2 kJ/mol)**

**Bond dissociation enthalpy**

substituent: molecule; product; bond dissociation enthalpy (kJ/mol)
- mercapto: CC(C)C1CCN(S)C1; CC(C)C1C[CH]N(S)C1 + [H]; 383.3
- nitro: CC(C)C1CCN([N+](=O)[O-])C1; CC(C)C1C[CH]N([N+](=O)[O-])C1 + [H]; 384.8
- methoxycarbonyl: COC(=O)N1CCC(C(C)C)C1; COC(=O)N1[CH]CC(C(C)C)C1 + [H]; 385.3
- carboxy: CC(C)C1CCN(C(=O)O)C1; CC(C)C1C[CH]N(C(=O)O)C1 + [H]; 386.3
- methylsulfonyl: CC(C)C1CCN(S(C)(=O)=O)C1; CC(C)C1C[CH]N(S(C)(=O)=O)C1 + [H]; 388.4

- cyclopropyl: CC(=O)ON1CCN(C2CC2)CC1; CC(=O)ON1C[CH]N(C2CC2)CC1 + [H]; 392.4
- nitro: CC(=O)ON1CCN([N+](=O)[O-])CC1; CC(=O)ON1C[CH]N([N+](=O)[O-])CC1 + [H]; 393.8
- methylsulfonyl: CC(=O)ON1CCN(S(C)(=O)=O)CC1; CC(=O)ON1C[CH]N(S(C)(=O)=O)CC1 + [H]; 400.0
- trifluoromethyl: CC(=O)ON1CCN(C(F)(F)F)CC1; CC(=O)ON1C[CH]N(C(F)(F)F)CC1 + [H]; 400.6
- hydroxy: CC(=O)ON1CCN(O)CC1; CC(=O)ON1C[CH]N(O)CC1 + [H]; 401.2

**Deprotonation enthalpy**

substituent: molecule; product; deprotonation enthalpy (kJ/mol)
- methylsulfonyl: CS(=O)(=O)CC(=O)CC(N)=O; CS(=O)(=O)[CH-]C(=O)CC(N)=O; 1371.7
- hydroxy: NC(=O)CC(=O)CO; NC(=O)CC(=O)[CH-]O; 1445.1
- benzyl: NC(=O)CC(=O)CCc1ccccc1; NC(=O)CC(=O)[CH-]Cc1ccccc1; 1448.7
- 4-aminophenyl: NC(=O)CC(=O)Cc1ccc(N)cc1; NC(=O)CC(=O)[CH-]c1ccc(N)cc1; 1451.5
- tert-butyl: CC(C)(C)CC(=O)CC(N)=O; CC(C)(C)[CH-]C(=O)CC(N)=O; 1456.9